Computed reaction thermochemistry (isolated molecules, 298.15 K, machine-learned potential, ±0.7 kcal/mol):

reaction: type | heat of reaction (kcal/mol) | ΔG (kcal/mol)
C=Cc1cc(Br)cc(C=C)c1 + methane (C) ⇌ ethylene (C=C) + C=Cc1cc(C)cc(Br)c1: exchange of groups with methane | 6.6 | 5.2
C=Cc1cc(Br)cc(C=C)c1 + nitric acid (O[N+](=O)[O-]) ⇌ C=Cc1cc(Br)c([N+](=O)[O-])c(C=C)c1 + water (O): nitration of the aromatic ring with nitric acid | -22.4 | -21.0